Computed conformers (isolated molecules, atoms numbered as in the SMILES, hydrogens last, ±0.4 kJ/mol):

CC(=O)Nc1cc(/C=N\C2CCCC2)cc(S)c1[N+](=O)[O-]:

| conformer | shape | relative energy (kJ/mol) |
| --- | --- | --- |
| 1 | C1-C2-N4-C5 178°; C2-N4-C5-C6 31°; C6-C7-C8-N9 -43°; C8-N9-C10-C11 -136°; C15-C16-S17-H38 -150°; hydrogen bond N4-H···O21 1.97 Å | 0.00 |
| 2 | C1-C2-N4-C5 179°; C2-N4-C5-C6 -31°; C6-C7-C8-N9 38°; C8-N9-C10-C11 143°; C15-C16-S17-H38 152°; hydrogen bond N4-H···O21 1.97 Å | 1.21 |
| 3 | C1-C2-N4-C5 -177°; C2-N4-C5-C6 -30°; C6-C7-C8-N9 41°; C8-N9-C10-C11 142°; C15-C16-S17-H38 150°; hydrogen bond N4-H···O21 1.98 Å | 1.58 |
| 4 | C1-C2-N4-C5 -179°; C2-N4-C5-C6 22°; C6-C7-C8-N9 -138°; C8-N9-C10-C11 -111°; C15-C16-S17-H38 -150°; hydrogen bond N4-H···O21 1.95 Å | 5.48 |
| 5 | C1-C2-N4-C5 179°; C2-N4-C5-C6 -22°; C6-C7-C8-N9 140°; C8-N9-C10-C11 -141°; C15-C16-S17-H38 151°; hydrogen bond N4-H···O21 1.95 Å | 5.49 |

CC(=O)Nc1cc(/C=N/c2nnsn2)cc(OC(F)(F)F)c1:

| conformer | shape | relative energy (kJ/mol) |
| --- | --- | --- |
| 1 | C1-C2-N4-C5 -176°; C2-N4-C5-C6 178°; C6-C7-C8-N9 -1°; C8-N9-C10-N11 18°; C15-C16-O17-C18 -90° | 0.00 |
| 2 | C1-C2-N4-C5 178°; C2-N4-C5-C6 -179°; C6-C7-C8-N9 1°; C8-N9-C10-N11 22°; C15-C16-O17-C18 179° | 0.95 |
| 3 | C1-C2-N4-C5 176°; C2-N4-C5-C6 4°; C6-C7-C8-N9 -178°; C8-N9-C10-N11 26°; C15-C16-O17-C18 98° | 2.04 |
| 4 | C1-C2-N4-C5 178°; C2-N4-C5-C6 -3°; C6-C7-C8-N9 -180°; C8-N9-C10-N11 -24°; C15-C16-O17-C18 -178° | 3.48 |
| 5 | C1-C2-N4-C5 177°; C2-N4-C5-C6 -177°; C6-C7-C8-N9 180°; C8-N9-C10-N11 -22°; C15-C16-O17-C18 179° | 4.07 |

CC(=O)Nc1cc(CCO)ccc1C(F)F:

| conformer | shape | relative energy (kJ/mol) |
| --- | --- | --- |
| 1 | C1-C2-N4-C5 -180°; C2-N4-C5-C6 25°; C6-C7-C8-C9 83°; C7-C8-C9-O10 63°; C8-C9-O10-H26 -61° | 0.00 |
| 2 | C1-C2-N4-C5 176°; C2-N4-C5-C6 -25°; C6-C7-C8-C9 88°; C7-C8-C9-O10 178°; C8-C9-O10-H26 68° | 4.15 |
| 3 | C1-C2-N4-C5 -178°; C2-N4-C5-C6 25°; C6-C7-C8-C9 95°; C7-C8-C9-O10 68°; C8-C9-O10-H26 -173° | 5.32 |
| 4 | C1-C2-N4-C5 -179°; C2-N4-C5-C6 28°; C6-C7-C8-C9 -83°; C7-C8-C9-O10 178°; C8-C9-O10-H26 66° | 5.49 |
| 5 | C1-C2-N4-C5 -176°; C2-N4-C5-C6 128°; C6-C7-C8-C9 -84°; C7-C8-C9-O10 -63°; C8-C9-O10-H26 63° | 6.92 |

CC(=O)Nc1cc(CO[C@@H]2C[C@@H](NO)O2)ncn1:

| conformer | shape | relative energy (kJ/mol) |
| --- | --- | --- |
| 1 | C1-C2-N4-C5 -175°; C2-N4-C5-C6 -8°; C6-C7-C8-O9 7°; C7-C8-O9-C10 82°; C8-O9-C10-C11 176° | 0.00 |
| 2 | C1-C2-N4-C5 -178°; C2-N4-C5-C6 1°; C6-C7-C8-O9 166°; C7-C8-O9-C10 85°; C8-O9-C10-C11 176° | 9.76 |
| 3 | C1-C2-N4-C5 -179°; C2-N4-C5-C6 1°; C6-C7-C8-O9 114°; C7-C8-O9-C10 93°; C8-O9-C10-C11 173° | 11.13 |
| 4 | C1-C2-N4-C5 176°; C2-N4-C5-C6 9°; C6-C7-C8-O9 0°; C7-C8-O9-C10 -98°; C8-O9-C10-C11 168° | 11.50 |
| 5 | C1-C2-N4-C5 178°; C2-N4-C5-C6 2°; C6-C7-C8-O9 6°; C7-C8-O9-C10 95°; C8-O9-C10-C11 60° | 13.91 |

CC(=O)Nc1cc(CO[C@@H]2C[C@H](NO)O2)ncn1:

| conformer | shape | relative energy (kJ/mol) |
| --- | --- | --- |
| 1 | C1-C2-N4-C5 175°; C2-N4-C5-C6 6°; C6-C7-C8-O9 7°; C7-C8-O9-C10 -98°; C8-O9-C10-C11 -175°; hydrogen bond O14-H···O3 1.85 Å | 0.00 |
| 2 | C1-C2-N4-C5 178°; C2-N4-C5-C6 0°; C6-C7-C8-O9 -1°; C7-C8-O9-C10 -180°; C8-O9-C10-C11 170° | 7.53 |
| 3 | C1-C2-N4-C5 0°; C2-N4-C5-C6 -180°; C6-C7-C8-O9 46°; C7-C8-O9-C10 79°; C8-O9-C10-C11 58°; hydrogen bond O14-H···N16 1.91 Å | 10.62 |
| 4 | C1-C2-N4-C5 -3°; C2-N4-C5-C6 180°; C6-C7-C8-O9 38°; C7-C8-O9-C10 -110°; C8-O9-C10-C11 175° | 12.91 |
| 5 | C1-C2-N4-C5 1°; C2-N4-C5-C6 -178°; C6-C7-C8-O9 8°; C7-C8-O9-C10 -178°; C8-O9-C10-C11 172° | 21.38 |

CC(=O)Nc1cc(Cl)c2c(c1)[C@@H](NO)O2:

| conformer | shape | relative energy (kJ/mol) |
| --- | --- | --- |
| 1 | C1-C2-N4-C5 177°; C2-N4-C5-C6 -176°; C10-C12-N13-O14 169°; C12-N13-O14-H24 125° | 0.00 |
| 2 | C1-C2-N4-C5 176°; C2-N4-C5-C6 -177°; C10-C12-N13-O14 49°; C12-N13-O14-H24 -117° | 1.55 |
| 3 | C1-C2-N4-C5 -177°; C2-N4-C5-C6 -6°; C10-C12-N13-O14 169°; C12-N13-O14-H24 125° | 3.15 |
| 4 | C1-C2-N4-C5 -176°; C2-N4-C5-C6 -4°; C10-C12-N13-O14 163°; C12-N13-O14-H24 -56° | 4.59 |
| 5 | C1-C2-N4-C5 176°; C2-N4-C5-C6 5°; C10-C12-N13-O14 49°; C12-N13-O14-H24 -120° | 6.18 |